Geometry (computed, isolated molecules, Å, at the energy minimum)

O=C(O)[C@H]1C[C@H](Cl)CO1, C5H7ClO3:

Rotational constants (GHz): 3.164, 0.826, 0.732

16
C5H7ClO3
O -2.6036 -1.4791 -0.0438
C -1.4226 -1.5236 -0.2418
O -0.7088 -2.6509 -0.1500
C -0.6167 -0.2855 -0.6002
C -0.6747 0.7722 0.5032
C 0.6997 1.4106 0.4027
Cl 0.7370 2.6044 -0.9295
C 1.5700 0.2161 0.0694
O 0.7665 -0.6178 -0.7686
H 0.2053 -2.4126 -0.3722
H -0.9997 0.1056 -1.5428
H -1.4911 1.4730 0.3693
H -0.7760 0.2968 1.4801
H 1.0125 1.9311 1.3017
H 2.4768 0.4743 -0.4689
H 1.8253 -0.3145 0.9915

O=C(O)[C@H]1C[C@@H](Cl)CO1, C5H7ClO3:

Rotational constants (GHz): 1.997, 1.203, 1.053

16
C5H7ClO3
O -0.7878 -2.7497 0.2287
C -0.3637 -1.7743 0.7817
O -0.6379 -1.4764 2.0521
C 0.5848 -0.8067 0.0780
C -0.0021 -0.2325 -1.2142
C -0.4879 1.1405 -0.7775
Cl -2.0972 1.0191 -0.0051
C 0.5561 1.5205 0.2516
O 0.8738 0.3062 0.9311
H -0.2184 -0.6199 2.2298
H 1.5034 -1.3622 -0.1123
H -0.7829 -0.8647 -1.6246
H 0.7826 -0.1056 -1.9597
H -0.5774 1.8567 -1.5869
H 0.2083 2.2441 0.9821
H 1.4462 1.9047 -0.2548

O=C(O)[C@H]1C[C@H](S)CO1, C5H8O3S:

Rotational constants (GHz): 2.897, 0.812, 0.720

17
C5H8O3S
O 1.1139 0.5263 -2.7775
C 0.7761 1.0358 -1.7464
O 1.4439 2.0437 -1.1771
C -0.4695 0.5862 -0.9844
C -0.4235 -0.9026 -0.6463
C 0.1696 -0.8802 0.7595
S -0.1814 -2.4184 1.6361
C -0.5097 0.3486 1.3396
O -0.5509 1.2921 0.2605
H 0.9656 2.2496 -0.3569
H -1.3313 0.8438 -1.5997
H -1.4332 -1.3131 -0.6141
H 0.1658 -1.4617 -1.3670
H 1.2478 -0.7298 0.7062
H 0.5103 -2.1272 2.7434
H -1.5249 0.1038 1.6578
H 0.0313 0.8032 2.1664